Reaction energies, calculated (isolated molecules, 298.15 K, ±3 kJ/mol)

reaction,type,reaction enthalpy (kJ/mol),ΔG (kJ/mol)
CCCC=CC(=O)CF + C -> CC + CCC=CC(=O)CF,exchange of groups with methane,11,9
N=CCS + C -> C=N + CCS,exchange of groups with methane,34,28
O=CCSC(=O)CF + CN -> CN=CCSC(=O)CF + O,imine formation with methylamine,-26,-19
CSCN=CCN(C)C + C -> CC=NCSC + CN(C)C,exchange of groups with methane,13,6